**Computed bond dissociation enthalpies (isolated molecules, 298.15 K, from a machine-learned potential, ±0.5 kcal/mol)**

**CC(=O)CCCN=[N+]=[N-]**

bond,radicals formed,bond dissociation enthalpy (kcal/mol)
C-H,CC(=O)C[CH]CN=[N+]=[N-] + [H],100.5
C-H,[CH2]C(=O)CCCN=[N+]=[N-] + [H],96.5
C-H,CC(=O)[CH]CCN=[N+]=[N-] + [H],93.0
C-H,CC(=O)CC[CH]N=[N+]=[N-] + [H],91.3
C-C,[CH2]C(C)=O + [CH2]CN=[N+]=[N-],86.0
C-C,[CH3] + [N-]=[N+]=NCCC[C]=O,85.2
C-C,C[C]=O + [CH2]CCN=[N+]=[N-],85.0
C-C,[CH2]CC(C)=O + [CH2]N=[N+]=[N-],82.4
C-N,[CH2]CCC(C)=O + [N]=[N+]=[N-],73.4

**CC(C)C(C)N=[N+]=[N-]**

bond,radicals formed,bond dissociation enthalpy (kcal/mol)
C-H,[CH2]C(N=[N+]=[N-])C(C)C + [H],102.2
C-H,[CH2]C(C)C(C)N=[N+]=[N-] + [H],101.8
C-H,C[C](C)C(C)N=[N+]=[N-] + [H],97.8
C-H,C[C](N=[N+]=[N-])C(C)C + [H],90.1
C-C,[CH3] + C[CH]C(C)N=[N+]=[N-],88.4
C-C,CC(C)[CH]N=[N+]=[N-] + [CH3],82.1
C-C,C[CH]C + C[CH]N=[N+]=[N-],79.1
C-N,C[CH]C(C)C + [N]=[N+]=[N-],73.2